Geometry and vibrations, computed (gas phase, Å, at the energy minimum)

CO[C@H]1CSC[C@H](S(C)(=O)=O)C1, C7H14O3S2:

26
C7H14O3S2
C 1.24 -3.17 -0.60
O 1.04 -1.91 -0.02
C 1.26 -0.83 -0.90
C 0.33 -0.82 -2.11
S -1.41 -0.78 -1.65
C -1.34 0.71 -0.63
C -0.30 0.58 0.48
S -0.32 2.04 1.53
C -1.88 1.98 2.35
O -0.30 3.20 0.69
O 0.70 1.87 2.53
C 1.11 0.44 -0.07
H 1.25 -3.90 0.21
H 0.43 -3.43 -1.29
H 2.20 -3.22 -1.13
H 2.29 -0.88 -1.28
H 0.46 -1.72 -2.71
H 0.57 0.04 -2.73
H -1.12 1.58 -1.24
H -2.35 0.83 -0.22
H -0.53 -0.26 1.13
H -1.88 2.83 3.03
H -1.95 1.05 2.92
H -2.69 2.08 1.63
H 1.36 1.31 -0.69
H 1.82 0.40 0.76

Harmonic vibrations (cm^-1): 39, 71, 80, 126, 156, 178, 196, 221, 244, 258, 300, 313, 335, 354, 391, 451, 502, 513, 542, 651, 714, 760, 775, 815, 841, 865, 880, 937, 968, 980, 992, 1055, 1081, 1111, 1146, 1162, 1178, 1182, 1203, 1218, 1257, 1267, 1289, 1317, 1350, 1353, 1370, 1376, 1383, 1392, 1461, 1462, 1465, 1473, 1483, 1495, 1502, 1522, 2970, 3000, 3048, 3055, 3059, 3064, 3066, 3083, 3116, 3119, 3124, 3142, 3167, 3180
Zero-point energy: 563 kJ/mol
Entropy at 298.15 K (vibrations below 60 cm^-1 counted as 60): 474.2 J/(mol K)
Rotational constants (GHz): 1.276, 0.468, 0.405

CC(=O)OC=O, C3H4O3:

10
C3H4O3
C 1.46 -0.05 -0.73
C 0.05 -0.37 -0.34
O -0.63 -1.24 -0.79
O -0.37 0.52 0.63
C -1.65 0.38 1.11
O -2.06 1.11 1.95
H 2.10 -0.13 0.14
H 1.79 -0.75 -1.50
H 1.51 0.97 -1.10
H -2.20 -0.44 0.63

Harmonic vibrations (cm^-1): 76, 107, 126, 232, 402, 554, 588, 645, 955, 1006, 1044, 1074, 1084, 1233, 1387, 1413, 1477, 1485, 1826, 1845, 3068, 3119, 3144, 3188
Zero-point energy: 186 kJ/mol
Entropy at 298.15 K (vibrations below 60 cm^-1 counted as 60): 338.4 J/(mol K)
Rotational constants (GHz): 9.827, 2.268, 1.864